Conformers (computed, gas phase, atoms numbered as in the SMILES, hydrogens last, ±0.4 kJ/mol)

**CC(C)(C)[C@@]12CCS[C@H]1O[C@H](CNc1ncns1)CC2**

{"conformer": "1", "shape": "C1-C2-C5-C6 -26°; O10-C11-C12-N13 46°; C11-C12-N13-C14 177°; C12-N13-C14-N15 -12°; C2 on C5 axial; C6 on C5 equatorial; S8 on C9 equatorial; C12 on C11 axial", "delta_e_kj_per_mol": 0.0}
{"conformer": "2", "shape": "C1-C2-C5-C6 90°; O10-C11-C12-N13 55°; C11-C12-N13-C14 82°; C12-N13-C14-N15 -163°; C2 on C5 axial; C6 on C5 equatorial; S8 on C9 equatorial; C12 on C11 axial", "delta_e_kj_per_mol": 6.5}
{"conformer": "3", "shape": "C1-C2-C5-C6 -27°; O10-C11-C12-N13 167°; C11-C12-N13-C14 101°; C12-N13-C14-N15 -2°; C2 on C5 axial; C6 on C5 equatorial; S8 on C9 equatorial; C12 on C11 axial", "delta_e_kj_per_mol": 7.2}
{"conformer": "4", "shape": "C1-C2-C5-C6 -79°; O10-C11-C12-N13 47°; C11-C12-N13-C14 171°; C12-N13-C14-N15 -13°", "delta_e_kj_per_mol": 9.8}

**C/N=C(/CNC(C)=O)Cc1ccccc1**

{"conformer": "1", "shape": "N2-C3-C4-N5 -1°; C3-C4-N5-C6 180°; C4-N5-C6-C7 -179°; N2-C3-C9-C10 65°; C3-C9-C10-C11 38°", "delta_e_kj_per_mol": 0.0}
{"conformer": "2", "shape": "N2-C3-C4-N5 1°; C3-C4-N5-C6 -176°; C4-N5-C6-C7 178°; N2-C3-C9-C10 -65°; C3-C9-C10-C11 137°", "delta_e_kj_per_mol": 0.1}
{"conformer": "3", "shape": "N2-C3-C4-N5 3°; C3-C4-N5-C6 -176°; C4-N5-C6-C7 178°; N2-C3-C9-C10 -97°; C3-C9-C10-C11 40°", "delta_e_kj_per_mol": 0.2}
{"conformer": "4", "shape": "N2-C3-C4-N5 5°; C3-C4-N5-C6 -180°; C4-N5-C6-C7 180°; N2-C3-C9-C10 -96°; C3-C9-C10-C11 34°", "delta_e_kj_per_mol": 0.3}
{"conformer": "5", "shape": "N2-C3-C4-N5 3°; C3-C4-N5-C6 178°; C4-N5-C6-C7 -180°; N2-C3-C9-C10 -79°; C3-C9-C10-C11 -15°", "delta_e_kj_per_mol": 1.0}

**C/N=C(\CNC(C)=O)Cc1ccccc1**

{"conformer": "1", "shape": "N2-C3-C4-N5 77°; C3-C4-N5-C6 -121°; C4-N5-C6-C7 179°; N2-C3-C9-C10 -114°; C3-C9-C10-C11 69°", "delta_e_kj_per_mol": 0.0}
{"conformer": "2", "shape": "N2-C3-C4-N5 179°; C3-C4-N5-C6 -82°; C4-N5-C6-C7 174°; N2-C3-C9-C10 114°; C3-C9-C10-C11 135°", "delta_e_kj_per_mol": 0.9}
{"conformer": "3", "shape": "N2-C3-C4-N5 121°; C3-C4-N5-C6 -74°; C4-N5-C6-C7 172°; N2-C3-C9-C10 -104°; C3-C9-C10-C11 52°", "delta_e_kj_per_mol": 2.4}
{"conformer": "4", "shape": "N2-C3-C4-N5 104°; C3-C4-N5-C6 103°; C4-N5-C6-C7 -176°; N2-C3-C9-C10 102°; C3-C9-C10-C11 103°", "delta_e_kj_per_mol": 4.7}